## Computed conformers (gas phase, atoms numbered as in the SMILES, hydrogens last, ±0.4 kJ/mol)

### C=C[C@H](S/C=C/NC(C)=O)N(C)C

conformer	shape	relative energy (kJ/mol)
1	C1-C2-C3-S4 142°; C2-C3-S4-C5 -46°; C3-S4-C5-C6 -129°; C5-C6-N7-C8 -178°; C6-N7-C8-C9 -177°	0.0
2	C1-C2-C3-S4 -15°; C2-C3-S4-C5 138°; C3-S4-C5-C6 127°; C5-C6-N7-C8 177°; C6-N7-C8-C9 178°	1.4
3	C1-C2-C3-S4 4°; C2-C3-S4-C5 76°; C3-S4-C5-C6 110°; C5-C6-N7-C8 178°; C6-N7-C8-C9 -178°	2.1
4	C1-C2-C3-S4 145°; C2-C3-S4-C5 145°; C3-S4-C5-C6 -87°; C5-C6-N7-C8 -178°; C6-N7-C8-C9 -177°	4.9
5	C1-C2-C3-S4 2°; C2-C3-S4-C5 87°; C3-S4-C5-C6 -120°; C5-C6-N7-C8 -177°; C6-N7-C8-C9 -1°	7.2

### C=C[C@H](S/C=C\NC(C)=O)N(C)C

conformer	shape	relative energy (kJ/mol)
1	C1-C2-C3-S4 -107°; C2-C3-S4-C5 -41°; C3-S4-C5-C6 -52°; C5-C6-N7-C8 -179°; C6-N7-C8-C9 -177°; hydrogen bond N7-H···N11 1.89 Å	0.0
2	C1-C2-C3-S4 -130°; C2-C3-S4-C5 144°; C3-S4-C5-C6 52°; C5-C6-N7-C8 178°; C6-N7-C8-C9 177°; hydrogen bond N7-H···N11 1.89 Å	0.5
3	C1-C2-C3-S4 -8°; C2-C3-S4-C5 130°; C3-S4-C5-C6 -68°; C5-C6-N7-C8 178°; C6-N7-C8-C9 180°	3.5
4	C1-C2-C3-S4 -26°; C2-C3-S4-C5 -51°; C3-S4-C5-C6 -122°; C5-C6-N7-C8 178°; C6-N7-C8-C9 -180°	7.8
5	C1-C2-C3-S4 -107°; C2-C3-S4-C5 -44°; C3-S4-C5-C6 -53°; C5-C6-N7-C8 -177°; C6-N7-C8-C9 3°; hydrogen bond N7-H···N11 1.84 Å	9.9

### C(=N/c1nnns1)/N1CCC[C@H](CCCC2CCNCC2)C1

conformer	shape	relative energy (kJ/mol)
1	C1-N2-C3-N4 -73°; N2-C1-N8-C9 -155°; C11-C12-C13-C14 66°; C12-C13-C14-C15 169°; C13-C14-C15-C16 -62°; C15 on C16 equatorial	0.0
2	C1-N2-C3-N4 -42°; N2-C1-N8-C9 -7°; C11-C12-C13-C14 57°; C12-C13-C14-C15 58°; C13-C14-C15-C16 55°; C15 on C16 equatorial	4.9
3	C1-N2-C3-N4 -54°; N2-C1-N8-C9 0°; C11-C12-C13-C14 -72°; C12-C13-C14-C15 165°; C13-C14-C15-C16 178°; C15 on C16 equatorial	9.4
4	C1-N2-C3-N4 -42°; N2-C1-N8-C9 -8°; C11-C12-C13-C14 68°; C12-C13-C14-C15 -78°; C13-C14-C15-C16 -174°; C15 on C16 equatorial	14.8
5	C1-N2-C3-N4 -42°; N2-C1-N8-C9 163°; C11-C12-C13-C14 -61°; C12-C13-C14-C15 -180°; C13-C14-C15-C16 176°	21.5

### C(=N\c1nnns1)/N1CCC[C@H](CCCC2CCNCC2)C1

conformer	shape	relative energy (kJ/mol)
1	C1-N2-C3-N4 6°; N2-C1-N8-C9 175°; C11-C12-C13-C14 175°; C12-C13-C14-C15 -174°; C13-C14-C15-C16 -65°; C15 on C16 equatorial	0.0
2	C1-N2-C3-N4 -17°; N2-C1-N8-C9 180°; C11-C12-C13-C14 171°; C12-C13-C14-C15 -177°; C13-C14-C15-C16 176°	10.1
3	C1-N2-C3-N4 -2°; N2-C1-N8-C9 3°; C11-C12-C13-C14 66°; C12-C13-C14-C15 -180°; C13-C14-C15-C16 -60°	11.9
4	C1-N2-C3-N4 0°; N2-C1-N8-C9 1°; C11-C12-C13-C14 61°; C12-C13-C14-C15 172°; C13-C14-C15-C16 59°	13.6
5	C1-N2-C3-N4 0°; N2-C1-N8-C9 -176°; C11-C12-C13-C14 66°; C12-C13-C14-C15 172°; C13-C14-C15-C16 86°	19.0